Geometry and vibrations of C=C/C=C(\C(=O)Cl)N(C)C, C7H10ClNO (calculated, isolated molecules, Å, at the energy minimum)

Harmonic vibrations (cm^-1): 42, 101, 110, 143, 171, 179, 223, 238, 300, 309, 355, 387, 411, 485, 509, 573, 626, 670, 739, 883, 903, 920, 946, 1016, 1021, 1085, 1124, 1157, 1175, 1223, 1265, 1330, 1341, 1396, 1449, 1458, 1479, 1492, 1501, 1513, 1528, 1624, 1670, 1813, 2971, 2990, 3090, 3096, 3138, 3142, 3148, 3178, 3201, 3247
Zero-point energy: 100.2 kcal/mol
Entropy at 298.15 K (vibrations below 60 cm^-1 counted as 60): 434.7 J/(mol K)
Rotational constants (GHz): 1.317, 0.903, 0.616

20
C=C/C=C(\C(=O)Cl)N(C)C
C -2.009 -1.107 2.648
C -0.861 -0.618 2.157
C -0.703 -0.301 0.752
C 0.403 0.199 0.150
C 1.628 0.425 0.972
O 2.089 -0.318 1.776
Cl 2.382 2.021 0.703
N 0.468 0.634 -1.169
C 1.587 0.116 -1.945
C -0.771 0.624 -1.913
H -2.112 -1.345 3.696
H -2.863 -1.285 2.008
H -0.022 -0.464 2.820
H -1.584 -0.448 0.140
H 1.429 -0.929 -2.235
H 1.704 0.718 -2.843
H 2.509 0.182 -1.372
H -1.154 -0.391 -2.089
H -1.527 1.196 -1.379
H -0.594 1.093 -2.877